## Computed bonds broken and formed (gas phase, 298.15 K, bond dissociation enthalpies in kcal/mol, from a machine-learned potential, ±0.4 kcal/mol)

C=CC(=C)CC + Br -> C=CC(=C)Br + CC
Broken: C-C in C=CC(=C)CC 90.8, Br-H in Br 87.2
Formed: C-Br in C=CC(=C)Br 71.3, C-H in CC 101.0
ΔH = 178.0 - 172.3 = 5.7 kcal/mol

C=CC(=C)CC#N + O -> C=CO + C=CCC#N
Broken: C-C in C=CC(=C)CC#N 115.1, O-H in O 118.6
Formed: C-O in C=CO 109.7, C-H in C=CCC#N 110.0
ΔH = 233.7 - 219.7 = 14.0 kcal/mol

C=CC(=C)CF + F -> FCF + C=CC=C
Broken: C-C in C=CC(=C)CF 92.5, F-H in F 136.3
Formed: C-F in FCF 119.6, C-H in C=CC=C 101.4
ΔH = 228.8 - 221.0 = 7.8 kcal/mol